Relaxed molecules, calculated positions (Å). Atoms in the order of the SMILES, hydrogens last

atom,x (Å),y (Å),z (Å)
C1,-2.92,2.84,1.26
Si2,-1.64,2.08,0.12
C3,-1.91,2.70,-1.62
C4,0.07,2.55,0.69
C5,-1.81,0.22,0.15
C6,-0.65,-0.57,-0.44
C7,-0.34,-1.11,0.75
O8,0.61,-1.95,1.24
C9,1.60,-2.30,0.34
C10,1.73,-3.63,-0.03
C11,2.75,-4.00,-0.89
C12,3.63,-3.05,-1.39
C13,3.50,-1.71,-1.01
C14,2.48,-1.33,-0.14
C15,-1.44,-0.47,1.53
H16,-2.78,2.51,2.29
H17,-2.87,3.93,1.25
H18,-3.93,2.56,0.95
H19,-1.17,2.26,-2.31
H20,-2.90,2.43,-1.99
H21,-1.81,3.78,-1.68
H22,0.29,2.16,1.69
H23,0.19,3.63,0.72
H24,0.83,2.14,0.02
H25,-2.79,-0.10,-0.21
H26,-0.23,-0.63,-1.43
H27,1.03,-4.35,0.37
H28,2.86,-5.04,-1.18
H29,4.43,-3.34,-2.06
H30,4.18,-0.97,-1.38
H31,2.36,-0.30,0.17
H32,-2.21,-1.15,1.90
H33,-1.13,0.20,2.32

SMILES: C[Si](C)(C)[C@H]1C=C(Oc2ccccc2)C1

---

atom,x (Å),y (Å),z (Å)
C1,0.19,0.36,-2.44
C2,-0.88,0.08,-1.69
C3,-2.22,0.68,-1.97
C4,-0.83,-0.86,-0.50
C5,0.46,-1.67,-0.32
C6,1.38,-0.78,0.53
C7,0.42,-0.16,1.54
C8,0.84,1.17,2.16
C9,2.05,1.02,2.97
N10,3.01,0.86,3.60
C11,-0.89,-0.02,0.78
O12,-1.82,0.67,1.14
H13,0.10,1.04,-3.27
H14,1.16,-0.07,-2.26
H15,-2.18,1.36,-2.81
H16,-2.95,-0.11,-2.19
H17,-2.60,1.21,-1.09
H18,-1.72,-1.50,-0.53
H19,0.91,-1.96,-1.27
H20,0.24,-2.58,0.23
H21,2.19,-1.33,1.00
H22,1.82,0.01,-0.09
H23,0.23,-0.88,2.34
H24,0.04,1.56,2.78
H25,1.04,1.90,1.38

SMILES: C=C(C)[C@H]1CC[C@@H](CC#N)C1=O

---

atom,x (Å),y (Å),z (Å)
O1,-3.33,0.01,2.62
C2,-2.63,0.83,1.81
C3,-1.64,0.47,0.97
C4,-0.98,1.48,0.15
N5,-0.04,1.31,-0.70
C6,0.47,-0.03,-0.89
C7,1.47,-0.59,0.15
C8,2.26,-1.21,-1.03
C9,1.57,-0.19,-1.96
H10,-3.02,-0.89,2.51
H11,-2.95,1.86,1.90
H12,-1.34,-0.57,0.90
H13,-1.34,2.50,0.29
H14,-0.33,-0.74,-1.07
H15,1.09,-1.24,0.93
H16,2.03,0.23,0.60
H17,1.93,-2.23,-1.23
H18,3.34,-1.20,-0.97
H19,2.14,0.73,-2.03
H20,1.27,-0.51,-2.95

SMILES: O/C=C/C=N\C1CCC1

---

atom,x (Å),y (Å),z (Å)
N1,-0.36,-0.50,3.03
C2,-0.73,0.14,2.14
C3,-1.21,0.87,0.97
C4,-1.40,-0.08,-0.24
N5,-2.37,-1.14,-0.01
C6,-0.08,-0.71,-0.68
C7,0.98,0.29,-1.04
C8,2.42,-0.16,-1.11
C9,1.97,0.76,0.00
H10,-2.16,1.34,1.22
H11,-0.50,1.65,0.74
H12,-1.77,0.54,-1.05
H13,-2.06,-1.73,0.75
H14,-3.27,-0.76,0.26
H15,-0.30,-1.36,-1.53
H16,0.29,-1.36,0.12
H17,0.69,1.03,-1.78
H18,2.63,-1.18,-0.86
H19,3.04,0.26,-1.89
H20,1.89,0.33,0.99
H21,2.30,1.78,-0.03

SMILES: N#CC[C@H](N)CC1CC1

---

atom,x (Å),y (Å),z (Å)
N1,3.01,0.78,-0.35
C2,2.06,0.13,-0.25
C3,0.86,-0.71,-0.14
N4,-0.20,0.02,0.54
C5,-1.26,0.21,-0.13
S6,-2.66,1.04,0.50
H7,0.58,-1.04,-1.15
H8,1.11,-1.59,0.45
H9,-1.40,-0.14,-1.16
H10,-2.09,1.29,1.69

SMILES: N#CC/N=C/S

---

atom,x (Å),y (Å),z (Å)
C1,0.10,-2.53,-1.07
C2,-0.55,-1.67,-0.54
C3,-1.34,-0.62,0.11
C4,-0.57,0.63,0.41
C5,0.74,0.78,0.21
N6,1.50,1.89,0.58
H7,0.67,-3.30,-1.54
H8,-1.77,-1.03,1.02
H9,-2.19,-0.38,-0.54
H10,-1.14,1.44,0.85
H11,1.32,-0.03,-0.22
H12,2.27,2.08,-0.03
H13,0.96,2.73,0.75

SMILES: C#CC/C=C/N